Geometry of FC[C@H]1C=CC2=CC=C[C@@H]21, C9H9F (computed, isolated molecules, Å, at the energy minimum):

19
C9H9F
H -0.4070 3.0011 -0.1469
H 1.7942 -0.5472 -2.0255
H 1.4409 -0.2704 0.9850
C 1.0978 1.4520 -0.2450
F 3.3536 -0.4272 -0.7650
C -1.1407 -1.4599 0.5312
C 2.0323 -0.7927 -0.9894
C -2.1597 0.5922 0.8832
C -0.3641 -0.4225 -0.2198
H 1.9951 2.0266 -0.4239
H -2.8334 1.3065 1.3302
C -1.0623 0.8581 0.1422
H -0.5243 -0.6028 -1.2931
H 1.9596 -1.8711 -0.8464
C 1.1251 -0.0524 -0.0384
H -0.9542 -2.5221 0.4989
C -0.1456 1.9546 -0.1184
H -2.9955 -1.3637 1.6430
C -2.2117 -0.8591 1.0981

Rotational constants (GHz): 2.918, 0.957, 0.751